Computed effects of one substituent (isolated molecules, 298.15 K, machine-learned potential, ±2 kJ/mol):

Bond dissociation enthalpy:

substituent: molecule | product | bond dissociation enthalpy (kJ/mol)
- carbamoyl: NC(=O)c1ccccc1O | NC(=O)c1[c]cccc1O + [H] | 460.5
- aminomethyl: NCc1ccccc1O | NCc1[c]cccc1O + [H] | 469.4
- bromo: Oc1ccccc1Br | Oc1ccc[c]c1Br + [H] | 475.7
- acetamido: CC(=O)Nc1ccccc1O | CC(=O)Nc1[c]cccc1O + [H] | 471.6
- benzyl: Oc1ccccc1Cc1ccccc1 | Oc1ccc[c]c1Cc1ccccc1 + [H] | 470.2
- hydroxy: Oc1ccccc1O | Oc1[c]cccc1O + [H] | 473.7
- H: Oc1ccccc1 (phenol) | Oc1c[c]ccc1 + [H] | 471.2
- acetyl: CC(=O)c1ccccc1O | CC(=O)c1[c]cccc1O + [H] | 466.6

Deprotonation enthalpy:

substituent: molecule | product | deprotonation enthalpy (kJ/mol)
- hydroxy: CN(C)CC(O)CO | CN(C)CC([O-])CO | 1518.1
- acetyl: CC(=O)CC(O)CN(C)C | CC(=O)CC([O-])CN(C)C | 1520.3
- ethyl: CCCC(O)CN(C)C | CCCC([O-])CN(C)C | 1562.1
- bromo: CN(C)CC(O)CBr | CN(C)CC([O-])CBr | 1513.8
- trifluoromethyl: CN(C)CC(O)CC(F)(F)F | CN(C)CC([O-])CC(F)(F)F | 1532.9
- hydroxymethyl: CN(C)CC(O)CCO | CN(C)CC([O-])CCO | 1512.6
- chloro: CN(C)CC(O)CCl | CN(C)CC([O-])CCl | 1522.0
- carbamoyl: CN(C)CC(O)CC(N)=O | CN(C)CC([O-])CC(N)=O | 1491.8

Exchange of chlorine for hydroxyl with O:

substituent: molecule | product | reaction enthalpy (kJ/mol)
- trimethylsilyl: CCC(Cl)[Si](C)(C)C | CCC(O)[Si](C)(C)C + Cl | 40.0
- methyl: CCC(C)Cl | CCC(C)O + Cl | 24.3
- 4-methoxyphenyl: CCC(Cl)c1ccc(OC)cc1 | CCC(O)c1ccc(OC)cc1 + Cl | 19.9
- carboxymethyl: CCC(Cl)CC(=O)O | CCC(O)CC(=O)O + Cl | 10.7
- tert-butyl: CCC(Cl)C(C)(C)C | CCC(O)C(C)(C)C + Cl | 24.4
- ethyl: CCC(Cl)CC | CCC(O)CC + Cl | 25.4
- 4-(trifluoromethyl)phenyl: CCC(Cl)c1ccc(C(F)(F)F)cc1 | CCC(O)c1ccc(C(F)(F)F)cc1 + Cl | 18.1
- bromo: CCC(Cl)Br | CCC(O)Br + Cl | -2.9